## Computed conformers (isolated molecules, atoms numbered as in the SMILES, hydrogens last, ±0.1 kcal/mol)

### Cn1nc(O)c2c1[C@H](S(C)(=O)=O)C[C@@H](/C=N\O)C2

conformer: shape, relative energy (kcal/mol)
1: N3-C4-O5-H22 0°; C7-C8-S9-C10 -62°; C13-C14-C15-N16 -81°; C15-N16-O17-H31 179°, 0.00
2: N3-C4-O5-H22 2°; C7-C8-S9-C10 -170°; C13-C14-C15-N16 -76°; C15-N16-O17-H31 -175°, 0.39
3: N3-C4-O5-H22 0°; C7-C8-S9-C10 -39°; C13-C14-C15-N16 -152°; C15-N16-O17-H31 178°, 0.54
4: N3-C4-O5-H22 -2°; C7-C8-S9-C10 -48°; C13-C14-C15-N16 -74°; C15-N16-O17-H31 -178°, 1.25

### Cn1nc(Sc2c[nH]c(NO/C=N\OC(=O)O)n2)nc1N

1: N3-C4-S5-C6 -128°; C4-S5-C6-C7 92°; N8-C9-N10-O11 -44°; C9-N10-O11-C12 -83°; N10-O11-C12-N13 -1°; hydrogen bond O17-H···N19 1.70 Å; hydrogen bond N21-H···O16 2.09 Å, 0.00
2: N3-C4-S5-C6 -158°; C4-S5-C6-C7 -103°; N8-C9-N10-O11 94°; C9-N10-O11-C12 -110°; N10-O11-C12-N13 155°; hydrogen bond O17-H···N13 1.87 Å; hydrogen bond N21-H···O16 2.13 Å, 1.10
3: N3-C4-S5-C6 -8°; C4-S5-C6-C7 101°; N8-C9-N10-O11 -44°; C9-N10-O11-C12 120°; N10-O11-C12-N13 -166°; hydrogen bond N8-H···O16 1.96 Å, 1.63
4: N3-C4-S5-C6 -6°; C4-S5-C6-C7 98°; N8-C9-N10-O11 -47°; C9-N10-O11-C12 124°; N10-O11-C12-N13 -165°; hydrogen bond N8-H···O16 1.95 Å, 2.25
5: N3-C4-S5-C6 5°; C4-S5-C6-C7 -99°; N8-C9-N10-O11 47°; C9-N10-O11-C12 -125°; N10-O11-C12-N13 165°; hydrogen bond N8-H···O16 1.95 Å, 2.29

### Cn1nc2ccc([N+](=O)[O-])c(C(=O)N[C@H]3CCC[C@H]3/C=N/O)c2n1

1: C6-C7-N8-O9 -36°; C7-C11-C12-O13 -53°; C11-C12-N14-C15 172°; C12-N14-C15-C16 166°; C18-C19-C20-N21 7°, 0.00
2: C6-C7-N8-O9 -35°; C7-C11-C12-O13 -55°; C11-C12-N14-C15 169°; C12-N14-C15-C16 144°; C18-C19-C20-N21 100°, 0.56
3: C6-C7-N8-O9 -57°; C7-C11-C12-O13 -23°; C11-C12-N14-C15 165°; C12-N14-C15-C16 163°; C18-C19-C20-N21 -131°; hydrogen bond N14-H···N24 2.07 Å, 1.09
4: C6-C7-N8-O9 -54°; C7-C11-C12-O13 -28°; C11-C12-N14-C15 168°; C12-N14-C15-C16 78°; C18-C19-C20-N21 -132°; hydrogen bond N14-H···N24 2.10 Å, 1.50
5: C6-C7-N8-O9 -142°; C7-C11-C12-O13 53°; C11-C12-N14-C15 -176°; C12-N14-C15-C16 72°; C18-C19-C20-N21 14°, 1.67

### Cn1nc2ccc([N+](=O)[O-])c(C(=O)N[C@H]3CCC[C@@H]3/C=N\O)c2n1

1: C6-C7-N8-O9 146°; C7-C11-C12-O13 118°; C11-C12-N14-C15 172°; C12-N14-C15-C16 82°; C18-C19-C20-N21 156°; hydrogen bond N14-H···O22 2.10 Å, 0.00
2: C6-C7-N8-O9 -83°; C7-C11-C12-O13 -3°; C11-C12-N14-C15 180°; C12-N14-C15-C16 148°; C18-C19-C20-N21 82°; hydrogen bond N14-H···N24 2.01 Å, 1.13
3: C6-C7-N8-O9 110°; C7-C11-C12-O13 -18°; C11-C12-N14-C15 175°; C12-N14-C15-C16 147°; C18-C19-C20-N21 83°; hydrogen bond N14-H···N24 2.08 Å, 1.16
4: C6-C7-N8-O9 67°; C7-C11-C12-O13 18°; C11-C12-N14-C15 -178°; C12-N14-C15-C16 -56°; C18-C19-C20-N21 -63°; hydrogen bond N14-H···N24 2.08 Å, 2.74
5: C6-C7-N8-O9 82°; C7-C11-C12-O13 6°; C11-C12-N14-C15 180°; C12-N14-C15-C16 179°; C18-C19-C20-N21 -54°; hydrogen bond N14-H···N24 2.03 Å, 2.98

### Cn1ncc(C(F)(F)F)c1[C@H](O)CC[C@@H]1CCN(C#N)C1

1: C4-C5-C6-F7 110°; C5-C10-C11-O12 -126°; C10-C11-O12-H27 63°; C10-C11-C13-C14 -65°; C11-C13-C14-C15 -72°, 0.00
2: C4-C5-C6-F7 -14°; C5-C10-C11-O12 -126°; C10-C11-O12-H27 64°; C10-C11-C13-C14 -63°; C11-C13-C14-C15 -71°, 0.04
3: C4-C5-C6-F7 121°; C5-C10-C11-O12 -137°; C10-C11-O12-H27 65°; C10-C11-C13-C14 180°; C11-C13-C14-C15 59°, 0.42
4: C4-C5-C6-F7 -101°; C5-C10-C11-O12 72°; C10-C11-O12-H27 -60°; C10-C11-C13-C14 -60°; C11-C13-C14-C15 -179°, 0.42
5: C4-C5-C6-F7 1°; C5-C10-C11-O12 -129°; C10-C11-O12-H27 62°; C10-C11-C13-C14 -179°; C11-C13-C14-C15 69°, 1.27

### Cn1ncc(CCc2ncon2)n1

1: C4-C5-C6-C7 -99°; C5-C6-C7-C8 61°; C6-C7-C8-N9 54°, 0.00
2: C4-C5-C6-C7 -95°; C5-C6-C7-C8 61°; C6-C7-C8-N9 54°, 0.01
3: C4-C5-C6-C7 -92°; C5-C6-C7-C8 177°; C6-C7-C8-N9 -59°, 0.77
4: C4-C5-C6-C7 83°; C5-C6-C7-C8 -178°; C6-C7-C8-N9 62°, 0.81
5: C4-C5-C6-C7 -11°; C5-C6-C7-C8 -64°; C6-C7-C8-N9 -56°, 0.83